Geometry, computed (isolated molecules, Å, at the energy minimum)

40
C12H26NP
C 0.41 0.35 -0.25
H 0.94 -4.34 -0.84
C -2.80 2.72 -1.79
C 0.14 0.23 1.25
N 1.07 0.06 3.48
C -0.41 1.48 -0.91
C 0.05 1.69 -2.36
C -2.73 1.76 0.79
H 0.91 1.05 3.65
H 2.69 -1.48 -0.05
H 1.86 -0.21 4.05
H -0.11 -2.51 0.41
H -0.32 0.90 -3.01
H -2.23 2.69 1.07
H 2.20 0.45 1.71
C 0.77 -3.38 -1.32
H -3.87 2.83 -1.64
P -2.26 1.20 -0.90
H 0.86 -0.89 -1.94
C 1.98 -2.12 0.49
H -0.15 -3.46 -1.91
H 1.59 -3.20 -2.02
C 0.67 -2.25 -0.30
H -0.69 -0.45 1.47
H -0.22 2.40 -0.35
H -2.61 2.63 -2.85
H -2.52 1.00 1.54
C 1.36 -0.17 2.06
H 1.14 1.69 -2.40
H 2.45 -3.11 0.54
H -0.77 -1.08 -1.35
H -0.30 2.64 -2.75
H 1.45 0.68 -0.35
H -3.81 1.94 0.79
H -0.17 1.21 1.63
H 1.01 -2.24 2.40
H 2.70 -1.77 2.48
H -2.29 3.61 -1.41
C 0.26 -0.96 -1.03
C 1.78 -1.63 1.92

Structure: C[C@H]1CC[C@H](N)C[C@H]([C@@H](C)P(C)C)C1

40
C12H26NP
H 2.27 -0.07 -1.41
H -1.16 -1.83 -0.35
H 3.37 -0.09 2.24
C -0.19 0.04 0.15
H -1.09 0.83 -2.68
C -0.24 -1.49 0.14
H -1.66 2.33 -1.91
C 2.26 0.76 0.59
C 2.32 -1.75 -0.09
H -2.67 1.48 -3.09
C 0.93 -2.18 -0.56
H 0.53 1.47 1.61
H -3.70 2.48 -0.22
H 0.84 -3.25 -0.33
H 2.25 1.72 0.06
H -4.77 1.62 -1.34
H 0.93 -0.18 1.99
H 3.78 -0.23 -0.55
H -3.06 0.75 2.02
H -0.07 -2.32 -2.34
C -2.17 0.18 1.76
N 0.81 -1.94 -2.00
C 3.27 0.87 1.73
P -2.75 0.33 -0.96
C 2.70 -0.30 -0.44
C -1.57 0.65 0.43
H 1.55 -2.42 -2.50
H -1.44 1.74 0.48
H 2.95 1.60 2.47
H -4.67 1.10 0.34
H 4.25 1.16 1.36
H 2.40 -1.92 0.98
H -0.29 -1.85 1.17
H -2.45 -0.88 1.71
C -1.96 1.35 -2.28
H 0.12 0.37 -0.84
C -4.09 1.50 -0.49
H -1.45 0.29 2.57
H 3.04 -2.42 -0.56
C 0.86 0.53 1.16

Structure: C[C@H]1CC[C@H](N)C[C@@H]([C@H](C)P(C)C)C1